**Computed isomers (gas phase, 298.15 K)**

**C8H6ClNO (±0.2 kcal/mol)**

| isomer | ΔH relative to the lowest isomer listed (kcal/mol) |
| --- | --- |
| O=Cc1ncccc1/C=C\Cl | 0.1 |
| O=Cc1ncccc1/C=C/Cl | 0.0 |

**C5H8N2 (±0.3 kcal/mol)**

| isomer | ΔH relative to the lowest isomer listed (kcal/mol) |
| --- | --- |
| CC#CC/N=N/C | 68.3 |
| N#CC1(N)CCC1 | 20.3 |
| CC(=N)CCC#N | 5.8 |
| Cc1ccc(N)[nH]1 | 0.0 |

**C12H10N2O2 (±0.7 kcal/mol)**

| isomer | ΔH relative to the lowest isomer listed (kcal/mol) |
| --- | --- |
| O=[N+]([O-])c1ccc2ccc(C3CC3)nc2c1 | 88.6 |
| Cc1ccc(-c2cccnc2[N+](=O)[O-])cc1 | 79.8 |
| COc1ccc(-c2cc(CC#N)on2)cc1 | 62.7 |
| O=C(O)Cc1nccc(-c2ccccc2)n1 | 0.0 |

**C14H22F4N2O (±0.9 kcal/mol)**

| isomer | ΔH relative to the lowest isomer listed (kcal/mol) |
| --- | --- |
| CC(=O)[C@@]1(C(F)(F)F)[C@@H]2C[C@@H](N)CC[C@H]2C[C@]1(F)N(C)C | 12.4 |
| FC(F)(F)O[C@@]1(F)CC[C@@H]2NCN[C@H]3CCCC[C@@H]3[C@@H]2C1 | 0.0 |

**C18H31NOS (±0.3 kcal/mol)**

| isomer | ΔH relative to the lowest isomer listed (kcal/mol) |
| --- | --- |
| C1C[C@@H]2CC[C@@H]3[C@H](CNC4CCOCC4)CCS[C@H]3[C@H]2C1 | 4.2 |
| C1C[C@@H]2CC[C@@H]3[C@@H](CNC4CCOCC4)CCS[C@@H]3[C@@H]2C1 | 3.1 |
| C1C[C@@H]2CC[C@@H]3[C@H](CNC4CCOCC4)CCS[C@@H]3[C@H]2C1 | 2.9 |
| C1C[C@@H]2CC[C@@H]3[C@H](CNC4CCOCC4)CCS[C@H]3[C@@H]2C1 | 0.0 |

**C6H10BrO2P (±0.2 kcal/mol)**

| isomer | ΔH relative to the lowest isomer listed (kcal/mol) |
| --- | --- |
| CP(C)/C(O)=C\C(=O)CBr | 9.4 |
| CP(C)/C(O)=C/C(=O)CBr | 0.0 |

**C13H22N4O3S (±0.3 kcal/mol)**

| isomer | ΔH relative to the lowest isomer listed (kcal/mol) |
| --- | --- |
| CC(C)N(C(=O)N[C@@H]1SCC[C@@H]1[C@H](C)CO)c1cnno1 | 2.3 |
| CC(C)N(C(=O)N[C@@H]1SCC[C@@H]1[C@@H](C)CO)c1cnno1 | 1.5 |
| CC(C)N(C(=O)N[C@@H]1SCC[C@H]1[C@H](C)CO)c1cnno1 | 0.1 |
| CC(C)N(C(=O)N[C@@H]1SCC[C@H]1[C@@H](C)CO)c1cnno1 | 0.0 |

**C18H24N2O (±0.3 kcal/mol)**

| isomer | ΔH relative to the lowest isomer listed (kcal/mol) |
| --- | --- |
| O=C(Nc1cccnc1)[C@@H]1CCC[C@@]23CCCC[C@H]2C[C@H]13 | 41.3 |
| O=C(Nc1cccnc1)[C@@H]1CCC[C@@]23CCCC[C@@H]2C[C@H]13 | 8.8 |
| O=C(Nc1cccnc1)[C@@H]1CCC[C@@]23CCCC[C@H]2C[C@@H]13 | 6.6 |
| O=C(Nc1cccnc1)[C@@H]1CCC[C@@]23CCCC[C@@H]2C[C@@H]13 | 0.0 |